(AgCl)6 clusters (±0.5 kcal/mol), calculated

| isomer | shape | neighbours per atom | relative energy (kcal/mol) |
| --- | --- | --- | --- |
| A | round | 3.0 | 0 |
| B | round | 2.7 | 4 |
| C | compact | 2.0 | 8 |
| D | compact | 2.3 | 10 |
| E | round | 2.7 | 10 |
| F | compact | 2.0 | 11 |

Isomer A (Å):
12
Ag6Cl6
Ag      0.815     -1.476      1.446
Cl      1.044      3.309      1.783
Ag     -0.982     -0.304     -0.648
Cl     -1.263     -2.361      0.588
Ag      1.629      1.018     -0.008
Cl      2.897     -0.260      1.603
Cl      0.034      1.603     -1.724
Ag      0.768      1.251      3.018
Cl     -3.114      1.207      0.769
Ag     -1.847     -0.075      2.378
Cl     -0.247     -0.659      4.092
Ag     -1.032      2.419      0.930

Neighbours:
Ag: 6 with 3 Cl
Cl: 6 with 3 Ag

Isomer B (Å):
12
Ag6Cl6
Ag      1.371     -1.957      0.128
Cl      0.554     -2.550      2.523
Ag     -1.726      1.167      0.977
Ag      1.050      1.055     -0.286
Cl     -0.899      1.740      3.170
Ag     -1.021     -0.784     -1.490
Cl      0.578     -2.489     -2.087
Cl     -0.887      1.819     -1.417
Cl      2.799      0.077      0.979
Ag      0.727      0.069      2.549
Ag     -1.376     -1.807      1.364
Cl     -3.117     -0.845      0.077

Neighbours:
Ag: 4 with 3 Cl, 2 with 2 Cl
Cl: 4 with 3 Ag, 2 with 2 Ag

Isomer C (Å):
12
Ag6Cl6
Cl     -1.722      1.885     -1.692
Ag     -1.374      0.456      0.145
Ag     -1.773     -0.198     -2.771
Ag      1.627     -0.512     -0.964
Ag      2.180      2.021      0.538
Ag     -0.291     -2.628     -1.918
Cl      2.158      1.633     -1.776
Cl      1.322     -2.722     -0.216
Cl     -1.247     -0.912      2.054
Ag      0.497      0.586      2.523
Cl      2.172      2.198      2.882
Cl     -1.826     -2.367     -3.679

Neighbours:
Ag: 6 with 2 Cl
Cl: 6 with 2 Ag

* * *

(CdS)3 clusters (from a machine-learned potential, ±0.05 eV)

| isomer | shape | neighbours per atom | relative energy (eV) |
| --- | --- | --- | --- |
| A | flat | 2.0 | 0.0 |
| B | flattened | 1.7 | 1.8 |
| C | flat | 2.0 | 2.0 |
| D | compact | 2.0 | 2.1 |
| E | long | 1.7 | 2.6 |
| F | compact | 2.3 | 2.7 |

Isomer A (Å):
atom,x,y,z
Cd,0.387,-1.226,5.751
S,-0.306,-2.327,7.712
Cd,-0.042,-0.190,8.663
S,0.468,2.107,8.721
Cd,0.912,1.774,6.434
S,1.097,0.578,4.415

Neighbours:
Cd: 3 with 2 S
S: 3 with 2 Cd

Isomer B (Å):
atom,x,y,z
Cd,1.255,-1.465,0.425
Cd,-1.475,0.405,-0.674
Cd,-1.192,-0.359,1.834
S,1.600,-0.413,-1.664
S,0.455,-1.921,2.593
S,-0.295,-0.448,-2.586

Neighbours:
Cd: 2 with 1 S, 1 with 2 S
S: 2 with 1 Cd and 1 S, 1 with 2 Cd

Isomer C (Å):
S (-1.23, 0.21, -2.32); Cd (0.46, -1.15, -1.26); S (-2.10, 1.28, -0.71); Cd (-0.71, 0.34, 0.95); Cd (1.79, -2.73, -3.18); S (1.04, -1.24, 1.06)

Neighbours:
Cd: 1 with 1 Cd and 2 S, 1 with 2 S, 1 with 1 Cd
S: 2 with 1 Cd and 1 S, 1 with 2 Cd

* * *

(MgO2H2)2 clusters (machine-learned potential, ±0.05 eV)

| isomer | shape | neighbours per atom | relative energy (eV) |
| --- | --- | --- | --- |
| A | flat | 2.0 | 0.0 |
| B | compact | 2.2 | 0.8 |
| C | flat | 1.8 | 2.1 |
| D | flat | 1.8 | 2.1 |
| E | flat | 1.8 | 2.3 |
| F | compact | 2.0 | 2.7 |
| G | compact | 2.0 | 2.8 |

Isomer A (Å):
O 0.332 -1.116 1.640
H 0.390 -1.873 2.213
O 0.197 0.887 0.065
H -0.031 2.151 4.232
Mg 0.366 -0.998 -0.282
Mg 0.165 0.769 1.987
O 0.503 -2.179 -1.605
H 0.522 -2.376 -2.532
O 0.045 1.953 3.309
H 0.144 1.643 -0.510

Neighbours:
H: 4 with 1 O
Mg: 2 with 3 O
O: 2 with 1 H and 2 Mg, 2 with 1 H and 1 Mg

Isomer B (Å):
O (1.30, 1.22, -0.29); H (-0.63, -1.45, -1.81); Mg (1.58, -0.62, -0.56); O (-0.06, -0.77, -1.46); H (0.62, -1.65, 1.69); Mg (-0.51, 0.38, 0.25); H (1.34, 1.95, -0.90); O (0.86, -0.91, 1.15); H (-2.60, 1.45, 1.37); O (-2.16, 0.93, 0.71)

Neighbours:
H: 4 with 1 O
Mg: 1 with 3 O, 1 with 4 O
O: 3 with 1 H and 2 Mg, 1 with 1 H and 1 Mg

Isomer C (Å):
10
Mg2H4O4
Mg      0.598     -0.529     -0.281
O       0.815     -2.573     -0.127
Mg     -0.962      1.643      2.087
O      -0.210      0.532      0.920
H       0.216     -3.313     -0.048
O       1.450     -0.923     -1.871
O      -1.750      2.694      3.265
H       1.839     -0.459     -2.603
H      -2.017      3.420      3.808
H       1.183     -2.546     -1.034

Neighbours:
H: 4 with 1 O
Mg: 1 with 3 O, 1 with 2 O
O: 2 with 1 H and 1 Mg, 1 with 2 H and 1 Mg, 1 with 2 Mg